## Bonds broken and formed (computed, isolated molecules, 298.15 K, bond dissociation enthalpies in kJ/mol, ±2 kJ/mol)

OCC(O)CC(F)F + bromine (BrBr) -> OCBr + OC(Br)CC(F)F; broken C-C in OCC(O)CC(F)F 355, Br-Br in bromine (BrBr) 192; formed C-Br in OCBr 287, C-Br in OC(Br)CC(F)F 283; ΔH 547 - 570 = -23 kJ/mol